**Calculated electron affinities of radicals (isolated molecules, 298.15 K, ±0.6 kcal/mol)**

radical	anion	electron affinity (kcal/mol)
[O]CCc1ncccc1Oc1ccccc1	[O-]CCc1ncccc1Oc1ccccc1	53.3